Geometry and vibrations of C[C@H](C#N)CBr, C4H6BrN, calculated (isolated molecules, Å, at the energy minimum)

12
C[C@H](C#N)CBr C4H6BrN
C 0.218 -0.393 -0.146
H -1.126 0.476 1.322
C -0.237 -0.147 1.290
C 0.377 0.891 -0.957
N -1.579 -1.948 -1.262
H 0.700 0.664 -1.970
C -0.775 -1.272 -0.779
Br 1.131 0.781 2.304
H 1.118 1.533 -0.487
H -0.420 -1.077 1.816
H 1.164 -0.935 -0.122
H -0.570 1.426 -1.009

Vibrational wavenumbers, cm⁻¹: 89, 139, 192, 222, 274, 356, 488, 545, 704, 816, 869, 943, 1057, 1086, 1149, 1225, 1264, 1346, 1351, 1420, 1483, 1508, 1508, 2289, 3054, 3070, 3104, 3137, 3151, 3174
Zero-point energy: 58.6 kcal/mol
Entropy at 298.15 K (vibrations below 60 cm^-1 counted as 60): 355.9 J/(mol K)
Rotational constants (GHz): 6.542, 0.982, 0.883